**Calculated effects of one substituent (isolated molecules, 298.15 K, ±0.02 eV)**

**Bond dissociation enthalpy**

substituent	molecule	product	bond dissociation enthalpy (eV)
silyl	O=C(C[SiH3])OP(=O)(O)O	[O]P(=O)(O)OC(=O)C[SiH3] + [H]	5.036
isopropenyl	C=C(C)CC(=O)OP(=O)(O)O	C=C(C)CC(=O)OP([O])(=O)O + [H]	5.041
4-chlorophenyl	O=C(Cc1ccc(Cl)cc1)OP(=O)(O)O	[O]P(=O)(O)OC(=O)Cc1ccc(Cl)cc1 + [H]	5.056
2-hydroxyethyl	O=C(CCCO)OP(=O)(O)O	[O]P(=O)(O)OC(=O)CCCO + [H]	5.086
carbamoyl	NC(=O)CC(=O)OP(=O)(O)O	NC(=O)CC(=O)OP([O])(=O)O + [H]	5.091

substituent	molecule	product	bond dissociation enthalpy (eV)
nitrosooxy	O=NOCC(O)CS	O=NOC[CH]CS + [OH]	4.136
nitro	O=[N+]([O-])CC(O)CS	O=[N+]([O-])C[CH]CS + [OH]	4.160
fluoro	OC(CF)CS	[OH] + FC[CH]CS	4.160
acetamido	CC(=O)NCC(O)CS	CC(=O)NC[CH]CS + [OH]	4.163
methyl	CCC(O)CS	CC[CH]CS + [OH]	4.177

**Proton affinity**

substituent	molecule	product	proton affinity (eV)
nitro	CCc1nc([N+](=O)[O-])co1	CCc1[nH+]c([N+](=O)[O-])co1	8.816
formyl	CCc1nc(C=O)co1	CCc1[nH+]c(C=O)co1	9.255
acetyl	CCc1nc(C(C)=O)co1	CCc1[nH+]c(C(C)=O)co1	9.402
isopropyl	CCc1nc(C(C)C)co1	CCc1[nH+]c(C(C)C)co1	9.698
aminomethyl	CCc1nc(CN)co1	CCc1[nH+]c(CN)co1	9.817